Reaction thermochemistry (computed, isolated molecules, 298.15 K, machine-learned potential, ±0.6 kcal/mol):

reaction	heat of reaction (kcal/mol)	ΔG (kcal/mol)	log10 K
N#Cc1ccc(C(=O)O)o1 + C ⇌ Cc1ccc(C#N)o1 + O=CO	3.5	1.3	-0.9
N#Cc1ccc(C(=O)O)o1 ⇌ N#Cc1ccco1 + O=C=O	-7.1	-17.6	12.9
N#Cc1ccc(C(=O)O)o1 + C ⇌ C#N + Cc1ccc(C(=O)O)o1	1.5	0.9	-0.6
N#Cc1ccc(C(=O)O)o1 + O[N+](=O)[O-] ⇌ N#Cc1oc(C(=O)O)cc1[N+](=O)[O-] + O	-20.5	-19.3	14.1